## Proton affinities of CS(=O)C=NOC(=O)C[Si](C)(C)C (calculated, gas phase, 298.15 K, from a machine-learned potential, ±0.02 eV)

| ion formed | atom | proton affinity (eV) |
| --- | --- | --- |
| CS(=O)C=[NH+]OC(=O)C[Si](C)(C)C | N | 9.200 |
| CS(=[OH+])C=NOC(=O)C[Si](C)(C)C | O | 9.173 |
| CS(=O)C=NOC(=[OH+])C[Si](C)(C)C | O | 9.128 |